Calculated reaction enthalpies from bond strengths (isolated molecules, 298.15 K, bond dissociation enthalpies in kJ/mol, machine-learned potential, ±2 kJ/mol)

O=C(CS)Nc1cccc(Br)c1 + hydrogen sulfide (S) -> SCS + O=CNc1cccc(Br)c1; broken C-C in O=C(CS)Nc1cccc(Br)c1 343, S-H in hydrogen sulfide (S) 380; formed C-S in SCS 282, C-H in O=CNc1cccc(Br)c1 394; ΔH 723 - 676 = 47 kJ/mol